Heats of reaction, computed (isolated molecules, 298.15 K, ±0.6 kcal/mol):

{"reaction": "FC(F)C(Cl)CS → FC(F)C=CS + hydrogen chloride, Cl", "type": "loss of hydrogen chloride", "heat_of_reaction_kcal_per_mol": 13.5}
{"reaction": "FC(F)C(Cl)CS + chlorine, ClCl → FC(F)(Cl)C(Cl)CS + hydrogen chloride, Cl", "type": "chlorination of a saturated carbon", "heat_of_reaction_kcal_per_mol": -28.1}
{"reaction": "FC(F)C(Cl)CS + methane, C → CC(Cl)C(F)F + methanethiol, CS", "type": "exchange of groups with methane", "heat_of_reaction_kcal_per_mol": 2.5}
{"reaction": "FC(F)C(Cl)CS + methane, C → CC(F)F + SCCCl", "type": "exchange of groups with methane", "heat_of_reaction_kcal_per_mol": 0.6}
{"reaction": "CCC1(F)CC(F)CO1 + chlorine, ClCl → CC(Cl)C1(F)CC(F)CO1 + hydrogen chloride, Cl", "type": "chlorination of a saturated carbon", "heat_of_reaction_kcal_per_mol": -28.9}
{"reaction": "CCC1(F)CC(F)CO1 + chlorine, ClCl → FC1COC(F)(CCCl)C1 + hydrogen chloride, Cl", "type": "chlorination of a saturated carbon", "heat_of_reaction_kcal_per_mol": -27.0}
{"reaction": "CCC1(F)CC(F)CO1 + methane, C → ethane, CC + CC1(F)CC(F)CO1", "type": "exchange of groups with methane", "heat_of_reaction_kcal_per_mol": 2.5}
{"reaction": "C#Cc1ccnc(N)n1 + nitric acid, O[N+](=O)[O-] → C#Cc1nc(N)ncc1[N+](=O)[O-] + water, O", "type": "nitration of the aromatic ring with nitric acid", "heat_of_reaction_kcal_per_mol": -24.1}
{"reaction": "C#Cc1ccnc(N)n1 + hydrogen, [H][H] → C=Cc1ccnc(N)n1", "type": "hydrogenation of the C#C bond to C=C", "heat_of_reaction_kcal_per_mol": -44.7}
{"reaction": "C#Cc1ccnc(N)n1 + chlorine, ClCl → C#Cc1nc(N)ncc1Cl + hydrogen chloride, Cl", "type": "chlorination of the aromatic ring", "heat_of_reaction_kcal_per_mol": -26.3}
{"reaction": "C#CCC(C)(C)C(=O)O + chlorine, ClCl → C#CCC(C)(CCl)C(=O)O + hydrogen chloride, Cl", "type": "chlorination of a saturated carbon", "heat_of_reaction_kcal_per_mol": -27.0}
{"reaction": "C#CCC(C)(C)C(=O)O + chlorine, ClCl → C#CC(Cl)C(C)(C)C(=O)O + hydrogen chloride, Cl", "type": "chlorination of a saturated carbon", "heat_of_reaction_kcal_per_mol": -25.9}
{"reaction": "C#CCC(C)(C)C(=O)O + methane, C → C#CCC(C)C + acetic acid, CC(=O)O", "type": "exchange of groups with methane", "heat_of_reaction_kcal_per_mol": 3.3}
{"reaction": "C#CCC(C)(C)C(=O)O + methylamine, CN → C#CCC(C)(C)C(=O)NC + water, O", "type": "condensation of the acid with methylamine", "heat_of_reaction_kcal_per_mol": -6.3}
{"reaction": "C#CCC(C)N=[N+]=[N-] + methane, C → acetylene, C#C + CCC(C)N=[N+]=[N-]", "type": "exchange of groups with methane", "heat_of_reaction_kcal_per_mol": 6.5}
{"reaction": "C#CCC(C)N=[N+]=[N-] + hydrogen, [H][H] → C=CCC(C)N=[N+]=[N-]", "type": "hydrogenation of the C#C bond to C=C", "heat_of_reaction_kcal_per_mol": -39.9}
{"reaction": "C#CCC(C)N=[N+]=[N-] + acetylene, C#C → C#CCC(C)n1ccnn1", "type": "addition of acetylene to the azide", "heat_of_reaction_kcal_per_mol": -65.5}
{"reaction": "C#CCC(C)N=[N+]=[N-] + hydrogen, [H][H] → C#CCC(C)N + nitrogen, N#N", "type": "reduction of the azide with hydrogen", "heat_of_reaction_kcal_per_mol": -76.9}
{"reaction": "Oc1csc(Cl)n1 + nitric acid, O[N+](=O)[O-] → O=[N+]([O-])c1sc(Cl)nc1O + water, O", "type": "nitration of the aromatic ring with nitric acid", "heat_of_reaction_kcal_per_mol": -27.6}
{"reaction": "Oc1csc(Cl)n1 + chlorine, ClCl → Oc1nc(Cl)sc1Cl + hydrogen chloride, Cl", "type": "chlorination of the aromatic ring", "heat_of_reaction_kcal_per_mol": -23.0}